## Isomers of C9H12O2, computed (isolated molecules, 298.15 K, from a machine-learned potential, ±0.2 kcal/mol)

isomer: relative enthalpy (kcal/mol)
OC[C@@H]1CC[C@@H]1c1ccco1: 0.3
OC[C@@H]1CC[C@H]1c1ccco1: 0.0